Electron affinities of radicals (computed, isolated molecules, 298.15 K, from a machine-learned potential, ±2 kJ/mol)

radical	anion	electron affinity (kJ/mol)
CSc1nc(C[O])c[nH]1	CSc1nc(C[O-])c[nH]1	189
CSC1=NC(CO)=C[N]1	CSc1nc(CO)c[n-]1	249
COC(=O)C1(C(=O)[C]2CCCC2)CN1	COC(=O)C1(C(=O)[C-]2CCCC2)CN1	184
COC(=O)C1(C(=O)C2CCCC2)C[N]1	COC(=O)C1(C(=O)C2CCCC2)C[N-]1	182